**Conformers, computed (isolated molecules, atoms numbered as in the SMILES, hydrogens last, machine-learned potential, ±0.4 kJ/mol)**

**CO[C@]1([Si](C)(C)C)Cc2oc(C(=O)/C=N\O)nc21**

conformer: shape | ΔE (kJ/mol)
- 1: C1-O2-C3-Si4 -165°; O2-C3-Si4-C5 62°; O10-C11-C12-O13 -2°; C11-C12-C14-N15 179°; C14-N15-O16-H34 -180° | 0.0
- 2: C1-O2-C3-Si4 -165°; O2-C3-Si4-C5 -57°; O10-C11-C12-O13 -16°; C11-C12-C14-N15 -66°; C14-N15-O16-H34 -180° | 0.2
- 3: C1-O2-C3-Si4 -165°; O2-C3-Si4-C5 -59°; O10-C11-C12-O13 -3°; C11-C12-C14-N15 -115°; C14-N15-O16-H34 179° | 4.1

**N[C@]1(S[C@]23NCCCO[C@@]24CCC[C@H]4CS3)CCON1**

- 1: H21-N1-C2-S3 -46°; N1-C2-S3-C4 167°; C2-S3-C4-N5 -62°; hydrogen bond N5-H···O19 2.05 Å | 0.0
- 2: H21-N1-C2-S3 69°; N1-C2-S3-C4 50°; C2-S3-C4-N5 -68°; hydrogen bond N5-H···N1 2.16 Å | 10.5
- 3: H21-N1-C2-S3 75°; N1-C2-S3-C4 -85°; C2-S3-C4-N5 -76° | 12.6
- 4: H21-N1-C2-S3 57°; N1-C2-S3-C4 173°; C2-S3-C4-N5 -57°; hydrogen bond N20-H···N5 2.11 Å | 15.1
- 5: H21-N1-C2-S3 -59°; N1-C2-S3-C4 163°; C2-S3-C4-N5 -67° | 26.5

**N[C@]1(S[C@]23NCCCO[C@@]24CCC[C@@H]4CS3)CCON1**

- 1: H21-N1-C2-S3 163°; N1-C2-S3-C4 22°; C2-S3-C4-N5 -67°; hydrogen bond N5-H···N1 2.13 Å | 0.0
- 2: H21-N1-C2-S3 -80°; N1-C2-S3-C4 31°; C2-S3-C4-N5 -70°; hydrogen bond N5-H···N1 2.13 Å | 5.1
- 3: H21-N1-C2-S3 -83°; N1-C2-S3-C4 33°; C2-S3-C4-N5 -70°; hydrogen bond N5-H···N1 2.12 Å | 5.2
- 4: H21-N1-C2-S3 -64°; N1-C2-S3-C4 -6°; C2-S3-C4-N5 -54°; hydrogen bond N5-H···N1 2.12 Å | 11.4
- 5: H21-N1-C2-S3 165°; N1-C2-S3-C4 28°; C2-S3-C4-N5 -70°; hydrogen bond N5-H···N1 2.30 Å | 13.7

**CC(=O)ON[C@H](C(=O)O)C1CC1**

- 1: C1-C2-O4-N5 177°; C2-O4-N5-C6 -89°; O4-N5-C6-C7 -75°; N5-C6-C7-O8 158°; C6-C7-O9-H18 7° | 0.0
- 2: C1-C2-O4-N5 175°; C2-O4-N5-C6 -100°; O4-N5-C6-C7 61°; N5-C6-C7-O8 -86°; C6-C7-O9-H18 -174°; hydrogen bond N5-H···O3 2.04 Å | 7.0
- 3: C1-C2-O4-N5 -180°; C2-O4-N5-C6 -91°; O4-N5-C6-C7 -70°; N5-C6-C7-O8 -38°; C6-C7-O9-H18 176° | 7.8
- 4: C1-C2-O4-N5 177°; C2-O4-N5-C6 138°; O4-N5-C6-C7 -63°; N5-C6-C7-O8 154°; C6-C7-O9-H18 -177°; hydrogen bond N5-H···O3 2.04 Å | 10.9
- 5: C1-C2-O4-N5 -179°; C2-O4-N5-C6 112°; O4-N5-C6-C7 69°; N5-C6-C7-O8 -110°; C6-C7-O9-H18 -178°; hydrogen bond N5-H···O3 2.00 Å | 12.5

**OB(OC[C@]12NCC[C@H]1CCCCO2)c1cnccn1**

- 1: H21-O1-B2-O3 178°; O1-B2-O3-C4 16°; B2-O3-C4-C5 100°; O3-C4-C5-N6 -178°; O1-B2-C15-C16 -178°; hydrogen bond O1-H···N20 2.27 Å | 0.0
- 2: H21-O1-B2-O3 16°; O1-B2-O3-C4 14°; B2-O3-C4-C5 -86°; O3-C4-C5-N6 -44°; O1-B2-C15-C16 3°; hydrogen bond O1-H···O14 1.82 Å | 5.9
- 3: H21-O1-B2-O3 -3°; O1-B2-O3-C4 165°; B2-O3-C4-C5 -89°; O3-C4-C5-N6 -51°; O1-B2-C15-C16 -30° | 12.4
- 4: H21-O1-B2-O3 1°; O1-B2-O3-C4 177°; B2-O3-C4-C5 -102°; O3-C4-C5-N6 179°; O1-B2-C15-C16 -10° | 17.2
- 5: H21-O1-B2-O3 179°; O1-B2-O3-C4 2°; B2-O3-C4-C5 -173°; O3-C4-C5-N6 176°; O1-B2-C15-C16 -7° | 23.0

**O=C(O)[C@@H]1CC[C@H](CCl)CC1**

- 1: O1-C2-O3-H12 -1°; O1-C2-C4-C5 107°; C6-C7-C8-Cl9 64°; C2 on C4 equatorial; C8 on C7 axial | 0.0
- 2: O1-C2-O3-H12 0°; O1-C2-C4-C5 -120°; C6-C7-C8-Cl9 174°; C2 on C4 equatorial; C8 on C7 axial | 2.9
- 3: O1-C2-O3-H12 1°; O1-C2-C4-C5 11°; C6-C7-C8-Cl9 -66°; C2 on C4 equatorial; C8 on C7 axial | 13.5
- 4: O1-C2-O3-H12 0°; O1-C2-C4-C5 -119°; C6-C7-C8-Cl9 -65°; C2 on C4 equatorial; C8 on C7 axial | 15.6
- 5: O1-C2-O3-H12 1°; O1-C2-C4-C5 14°; C6-C7-C8-Cl9 170° | 16.4